**Conformers of CO/C(=N/[C@H]1[C@H](O)NC[C@H]1C(C)(C)C)c1n[nH]c(C(C)C)n1 (calculated, isolated molecules, atoms numbered as in the SMILES, hydrogens last, machine-learned potential, ±0.4 kJ/mol)**

conformer	shape	relative energy (kJ/mol)
1	C1-O2-C3-N4 0°; C3-N4-C5-C6 102°; C5-C6-O7-H28 -135°; C9-C10-C11-C12 171°; O2-C3-C15-N16 -47°	0.00
2	C1-O2-C3-N4 3°; C3-N4-C5-C6 113°; C5-C6-O7-H28 -139°; C9-C10-C11-C12 -57°; O2-C3-C15-N16 45°	0.31
3	C1-O2-C3-N4 0°; C3-N4-C5-C6 116°; C5-C6-O7-H28 -137°; C9-C10-C11-C12 173°; O2-C3-C15-N16 -63°	2.79
4	C1-O2-C3-N4 4°; C3-N4-C5-C6 130°; C5-C6-O7-H28 -68°; C9-C10-C11-C12 -171°; O2-C3-C15-N16 -138°	16.23
5	C1-O2-C3-N4 4°; C3-N4-C5-C6 139°; C5-C6-O7-H28 148°; C9-C10-C11-C12 71°; O2-C3-C15-N16 31°	22.88